## Geometry (calculated, isolated molecules, Å, at the energy minimum)

28
C10H12ClNO4
H -1.6761 -1.5755 -0.0402
H 3.2945 -0.1421 1.8127
O 4.7971 -1.0773 -1.6232
C 0.7781 -1.2860 -0.8868
C -1.6644 1.0251 -0.8945
H -3.4398 1.1874 1.2469
C -1.1647 -0.9138 0.6697
C 0.3091 -0.9107 0.3704
H -2.2683 -1.1591 2.2114
O -1.3552 -1.3717 1.9910
H -3.6182 1.9271 -1.0769
H -0.6284 1.2976 -1.0960
H 2.5170 -1.5250 -2.1494
C -1.7717 0.4808 0.5235
Cl -2.3181 3.5157 0.0485
H -1.2544 1.1486 1.2169
C 1.2160 -0.5001 1.3475
C 2.5749 -0.4524 1.0718
N 4.4436 -0.7666 -0.4950
H 0.8513 -0.2381 2.3296
C 3.0075 -0.8182 -0.1938
O -3.1328 0.3357 0.9266
H 0.0804 -1.6271 -1.6400
C -2.5729 2.2079 -1.1527
H -2.3870 2.6459 -2.1277
H -1.9491 0.2451 -1.6068
O 5.1978 -0.4146 0.3996
C 2.1337 -1.2384 -1.1832

Structure: O=[N+]([O-])c1ccc([C@@H](O)[C@H](O)CCCl)cc1

25
C9H10FNO4
H 3.0377 1.5646 0.0205
O 4.3972 -2.0507 -0.0933
H -1.5538 1.8264 0.8432
C -1.9768 -0.1504 1.5357
F -2.7464 0.2737 2.6182
H -0.2829 -1.9728 -0.9621
C 0.9651 1.1227 -0.3988
C 2.2983 0.8074 -0.1859
C 0.0287 0.1228 -0.6669
N 4.0871 -0.8705 -0.0314
C 2.6773 -0.5249 -0.2526
C -1.4179 0.4986 -0.8465
O -3.4089 1.2078 0.1649
H 2.1185 -2.5589 -0.5795
H -0.9572 -0.2974 1.8848
C 0.4414 -1.2056 -0.7355
O -2.1242 -0.5923 -1.3936
O 4.8636 0.0440 0.2024
C -2.0555 0.9253 0.4763
H -2.3959 -1.0879 1.1770
C 1.7746 -1.5381 -0.5281
H -3.0552 -0.3491 -1.3593
H -3.8887 1.2855 0.9940
H -1.4790 1.3614 -1.5187
H 0.6530 2.1584 -0.3649

Structure: O=[N+]([O-])c1ccc([C@@H](O)[C@@H](O)CF)cc1

25
C9H10FNO4
H 1.7771 -0.1208 -1.6689
O 2.4694 0.9635 0.6449
O 2.5436 1.7256 -1.9536
C -2.0525 -0.3740 1.1097
C 1.2370 1.1379 -0.0214
H -3.0950 -0.1138 1.2002
C -1.1076 0.5303 0.6442
H 2.2044 2.6183 -2.0736
C 1.4603 0.9141 -1.5238
C -0.2968 -2.0280 1.3938
H 0.4660 0.9901 -3.4224
H 0.8638 2.1582 0.1222
N -2.6174 -2.6062 1.9651
C 0.6340 -1.1120 0.9234
C 0.2348 0.1682 0.5406
H -1.4168 1.5287 0.3631
C 0.2407 1.1681 -2.3731
O -3.7819 -2.2402 2.0244
H 1.6794 -1.3775 0.8692
C -1.6256 -1.6411 1.4733
H -0.0115 -3.0223 1.6988
H -0.6065 0.5617 -2.0596
O -2.2182 -3.7168 2.2819
H 3.1353 1.3777 0.0854
F -0.1162 2.5105 -2.2438

Structure: O=[N+]([O-])c1ccc([C@@H](O)[C@H](O)CF)cc1

29
C9H12BNO6
O -4.0804 -2.5428 1.9848
H 0.4795 2.3005 -1.8114
C -2.9631 -0.3816 -0.5954
H 3.2752 -0.6510 1.0822
C -1.7280 -1.9588 0.7739
C 1.4718 0.8303 -0.9704
H 1.3550 -1.1652 -1.6924
O -5.1651 -1.0783 0.8147
H 0.4650 -0.0007 -2.6651
H -3.9041 0.0828 -0.8441
C -1.7889 -0.0630 -1.2629
H 2.3840 0.9959 -1.5527
C -0.5796 -0.6731 -0.9281
H 0.9107 0.4432 1.0330
H 4.2490 2.0080 2.2968
H 0.3723 -2.0912 0.3674
O 2.4465 2.9986 0.9904
O 3.7670 1.2742 1.9095
B 2.7153 1.6819 1.1434
O 2.5207 -0.7348 0.4937
H -1.7329 -2.6918 1.5651
C 0.6911 -0.3033 -1.6393
N -4.1448 -1.6764 1.1250
C -2.9090 -1.3282 0.4148
C -0.5641 -1.6228 0.0966
C 1.8544 0.5276 0.4750
H -1.8169 0.6683 -2.0593
H 1.7140 3.1128 0.3715
O 0.7055 2.0388 -0.9167

Structure: O=[N+]([O-])c1ccc(C[C@@H](O)[C@@H](O)B(O)O)cc1

30
C11H13NO5
C -1.8590 1.7655 0.9503
H -1.0992 -0.7568 1.5424
H 1.3501 -1.2389 1.5327
C -0.7975 0.9260 0.2630
C 2.1007 -2.7967 -1.3550
H 0.8360 -2.9904 -3.0648
O -0.8448 1.2833 -1.1090
H -0.1873 0.7637 -1.5785
C -0.1009 -1.8890 -1.4560
N 3.1966 -3.5394 -1.9892
C 2.2740 -2.3206 -0.0635
C -0.7015 3.9958 1.5407
O -1.8060 1.4701 2.3282
H -1.0278 -1.7307 -1.9907
H -1.8503 3.5947 -0.2883
C 0.9291 -2.5964 -2.0652
C 1.2350 -1.6157 0.5250
H 0.1744 1.1918 0.6956
H -0.1563 3.4815 2.3207
H -0.2560 4.9004 1.1507
C -1.6322 3.2405 0.7098
H 3.2017 -2.5063 0.4538
O -2.1211 4.0793 1.7635
O 4.2164 -3.7091 -1.3377
H -2.0165 -0.8130 0.0323
H -2.8371 1.4948 0.5342
C 0.0371 -1.3894 -0.1593
H -2.2326 2.2116 2.7738
O 3.0230 -3.9403 -3.1305
C -1.0483 -0.5664 0.4711

Structure: O=[N+]([O-])c1ccc(C[C@@H](O)[C@@H](O)[C@@H]2CO2)cc1

30
C11H13NO5
C -1.2279 2.8403 -0.3411
C 1.3600 0.1168 -0.9009
O -0.9352 -2.8453 -1.3901
H -1.1508 -1.1639 -0.2792
H -0.0873 -0.5427 -2.3511
C -0.2751 2.2359 1.8060
H -0.4404 1.8048 -2.0329
O 1.6082 -3.0767 0.2520
N -2.0311 3.9503 1.7007
H 2.0524 -0.3317 -0.1868
C -0.3983 1.9166 -0.9578
C 0.4907 -3.7175 0.8937
C 0.4276 -2.3034 0.5481
O -2.8038 4.5862 0.9996
H -0.2430 2.3840 2.8736
H 1.2433 0.7321 1.7545
C 0.5448 1.3139 1.1679
O 1.4115 -1.8718 -2.2947
H -1.9199 3.4474 -0.9027
H 1.9631 0.5975 -1.6722
H -0.3026 -3.0712 -2.0822
H 1.8873 -2.3915 -1.6334
H -0.0436 -4.4203 0.2721
O -1.9362 4.0613 2.9139
C 0.4924 1.1361 -0.2146
H 0.6770 -4.0023 1.9201
C -1.1534 2.9795 1.0366
C -0.3444 -1.7999 -0.6509
H 0.5787 -1.5788 1.3408
C 0.5558 -0.9857 -1.5892

Structure: O=[N+]([O-])c1ccc(C[C@@H](O)[C@@H](O)[C@H]2CO2)cc1